## Conformers (computed, gas phase, atoms numbered as in the SMILES, hydrogens last, machine-learned potential, ±0.4 kJ/mol)

### NN[C@@]1(/C=C/[C@@H]2CC[C@H]3CCCC[C@H]32)CCCCO1

{"conformer": "1", "shape": "H20-N1-N2-C3 85°; N1-N2-C3-C4 55°; N2-C3-C4-C5 -113°; C4-C5-C6-C7 111°", "delta_e_kj_per_mol": 0.0}
{"conformer": "2", "shape": "H20-N1-N2-C3 86°; N1-N2-C3-C4 54°; N2-C3-C4-C5 26°; C4-C5-C6-C7 -3°", "delta_e_kj_per_mol": 2.1}
{"conformer": "3", "shape": "H20-N1-N2-C3 85°; N1-N2-C3-C4 54°; N2-C3-C4-C5 26°; C4-C5-C6-C7 115°", "delta_e_kj_per_mol": 2.8}

### NN[C@@]1(/C=C\[C@@H]2CC[C@@H]3CCCC[C@@H]32)CCCCO1

{"conformer": "1", "shape": "H20-N1-N2-C3 -76°; N1-N2-C3-C4 173°; N2-C3-C4-C5 61°; C4-C5-C6-C7 -123°", "delta_e_kj_per_mol": 0.0}
{"conformer": "2", "shape": "H20-N1-N2-C3 80°; N1-N2-C3-C4 56°; N2-C3-C4-C5 -158°; C4-C5-C6-C7 -140°", "delta_e_kj_per_mol": 2.3}
{"conformer": "3", "shape": "H20-N1-N2-C3 -93°; N1-N2-C3-C4 -66°; N2-C3-C4-C5 -59°; C4-C5-C6-C7 -135°", "delta_e_kj_per_mol": 9.5}

### NN[C@@]1(/C=N/O)CC[C@@H](S)C1

{"conformer": "1", "shape": "H12-N1-N2-C3 -86°; N1-N2-C3-C4 -61°; N2-C3-C4-N5 105°; C4-N5-O6-H16 -179°; C8-C9-S10-H22 60°", "delta_e_kj_per_mol": 0.0}
{"conformer": "2", "shape": "H12-N1-N2-C3 32°; N1-N2-C3-C4 72°; N2-C3-C4-N5 -131°; C4-N5-O6-H16 -179°; C8-C9-S10-H22 -67°", "delta_e_kj_per_mol": 0.1}
{"conformer": "3", "shape": "H12-N1-N2-C3 87°; N1-N2-C3-C4 -71°; N2-C3-C4-N5 129°; C4-N5-O6-H16 180°; C8-C9-S10-H22 -177°", "delta_e_kj_per_mol": 1.1}
{"conformer": "4", "shape": "H12-N1-N2-C3 87°; N1-N2-C3-C4 -71°; N2-C3-C4-N5 129°; C4-N5-O6-H16 179°; C8-C9-S10-H22 -65°", "delta_e_kj_per_mol": 2.2}
{"conformer": "5", "shape": "H12-N1-N2-C3 -156°; N1-N2-C3-C4 67°; N2-C3-C4-N5 -142°; C4-N5-O6-H16 -178°; C8-C9-S10-H22 -178°", "delta_e_kj_per_mol": 4.4}

### NN[C@@]1(/C=N/O)CC[C@H](S)C1

{"conformer": "1", "shape": "H12-N1-N2-C3 -157°; N1-N2-C3-C4 -64°; N2-C3-C4-N5 -9°; C4-N5-O6-H16 -180°; C8-C9-S10-H22 66°", "delta_e_kj_per_mol": 0.0}
{"conformer": "2", "shape": "H12-N1-N2-C3 38°; N1-N2-C3-C4 -60°; N2-C3-C4-N5 -8°; C4-N5-O6-H16 180°; C8-C9-S10-H22 -179°", "delta_e_kj_per_mol": 4.8}
{"conformer": "3", "shape": "H12-N1-N2-C3 -86°; N1-N2-C3-C4 -60°; N2-C3-C4-N5 97°; C4-N5-O6-H16 -177°; C8-C9-S10-H22 55°", "delta_e_kj_per_mol": 10.3}
{"conformer": "4", "shape": "H12-N1-N2-C3 150°; N1-N2-C3-C4 55°; N2-C3-C4-N5 112°; C4-N5-O6-H16 -178°; C8-C9-S10-H22 67°", "delta_e_kj_per_mol": 10.3}
{"conformer": "5", "shape": "H12-N1-N2-C3 87°; N1-N2-C3-C4 -71°; N2-C3-C4-N5 123°; C4-N5-O6-H16 180°; C8-C9-S10-H22 -55°", "delta_e_kj_per_mol": 10.9}

### NN[C@@]1(/C=N/c2ccnnc2)NCOC[C@@H]1N

{"conformer": "1", "shape": "H18-N1-N2-C3 88°; N1-N2-C3-C4 -71°; N2-C3-C4-N5 143°; C4-N5-C6-C7 135°; C15-C16-N17-H31 177°; hydrogen bond N12-H···N5 2.14 Å", "delta_e_kj_per_mol": 0.0}
{"conformer": "2", "shape": "H18-N1-N2-C3 156°; N1-N2-C3-C4 62°; N2-C3-C4-N5 17°; C4-N5-C6-C7 -135°; C15-C16-N17-H31 -48°; N2 on C3 axial; C4 on C3 equatorial; N17 on C16 axial", "delta_e_kj_per_mol": 0.9}
{"conformer": "3", "shape": "H18-N1-N2-C3 -71°; N1-N2-C3-C4 -59°; N2-C3-C4-N5 148°; C4-N5-C6-C7 47°; C15-C16-N17-H31 -177°; hydrogen bond N12-H···N5 2.17 Å", "delta_e_kj_per_mol": 5.5}
{"conformer": "4", "shape": "H18-N1-N2-C3 37°; N1-N2-C3-C4 -69°; N2-C3-C4-N5 100°; C4-N5-C6-C7 -132°; C15-C16-N17-H31 146°; hydrogen bond N12-H···N5 2.18 Å", "delta_e_kj_per_mol": 19.4}
{"conformer": "5", "shape": "H18-N1-N2-C3 86°; N1-N2-C3-C4 -72°; N2-C3-C4-N5 129°; C4-N5-C6-C7 134°; C15-C16-N17-H31 57°; hydrogen bond N1-H···N12 2.29 Å; hydrogen bond N12-H···N5 2.15 Å", "delta_e_kj_per_mol": 21.5}

### NN[C@@]1(/C=N\c2ccnnc2)NCOC[C@@H]1N

{"conformer": "1", "shape": "H18-N1-N2-C3 100°; N1-N2-C3-C4 -169°; N2-C3-C4-N5 66°; C4-N5-C6-C7 91°; C15-C16-N17-H31 -177°; N2 on C3 equatorial; C4 on C3 axial; N17 on C16 equatorial", "delta_e_kj_per_mol": 0.0}
{"conformer": "2", "shape": "H18-N1-N2-C3 -145°; N1-N2-C3-C4 -171°; N2-C3-C4-N5 82°; C4-N5-C6-C7 106°; C15-C16-N17-H31 -177°; N2 on C3 equatorial; C4 on C3 axial; N17 on C16 equatorial", "delta_e_kj_per_mol": 0.1}
{"conformer": "3", "shape": "H18-N1-N2-C3 151°; N1-N2-C3-C4 -70°; N2-C3-C4-N5 109°; C4-N5-C6-C7 111°; C15-C16-N17-H31 -179°; N2 on C3 equatorial; C4 on C3 axial; N17 on C16 equatorial", "delta_e_kj_per_mol": 9.8}
{"conformer": "4", "shape": "H18-N1-N2-C3 150°; N1-N2-C3-C4 -70°; N2-C3-C4-N5 113°; C4-N5-C6-C7 114°; C15-C16-N17-H31 -53°; N2 on C3 equatorial; C4 on C3 axial; N17 on C16 equatorial", "delta_e_kj_per_mol": 12.7}
{"conformer": "5", "shape": "H18-N1-N2-C3 151°; N1-N2-C3-C4 -71°; N2-C3-C4-N5 111°; C4-N5-C6-C7 -78°; C15-C16-N17-H31 -174°; N2 on C3 equatorial; C4 on C3 axial; N17 on C16 equatorial", "delta_e_kj_per_mol": 13.5}